Reaction enthalpies from bond strengths (computed, isolated molecules, 298.15 K, bond dissociation enthalpies in kJ/mol, ±2 kJ/mol):

CC(O)CC1CC1 + O → OO + CCCC1CC1: ΔH 276 kJ/mol
  broken: O-C in CC(O)CC1CC1 403, O-H in O 496
  formed: O-O in OO 210, C-H in CCCC1CC1 413

CS(=O)(=O)c1oc(C#N)cc1Cc1ccccc1 + CCl → C + N#Cc1cc(Cc2ccccc2)c(S(=O)(=O)CCl)o1: ΔH 5 kJ/mol
  broken: H-C in CS(=O)(=O)c1oc(C#N)cc1Cc1ccccc1 435, C-Cl in CCl 350
  formed: H-C in C 438, C-Cl in N#Cc1cc(Cc2ccccc2)c(S(=O)(=O)CCl)o1 342